# Geometry and vibrations (calculated, isolated molecules, Å, at the energy minimum)

## O=C1OC[C@H](c2cccs2)[C@@H]1Oc1ccccc1, C14H12O3S

Harmonic vibrations (cm^-1): 23, 37, 49, 70, 95, 121, 160, 192, 215, 234, 274, 316, 332, 420, 431, 489, 510, 532, 555, 592, 621, 638, 668, 700, 704, 716, 729, 753, 766, 795, 840, 842, 852, 875, 896, 913, 917, 953, 983, 1000, 1008, 1020, 1048, 1059, 1066, 1092, 1100, 1106, 1131, 1171, 1196, 1200, 1221, 1232, 1254, 1265, 1280, 1318, 1327, 1339, 1362, 1369, 1393, 1424, 1483, 1492, 1524, 1533, 1577, 1640, 1649, 1847, 3049, 3080, 3103, 3152, 3185, 3192, 3204, 3204, 3212, 3217, 3226, 3251
Zero-point energy: 145.3 kcal/mol
Entropy at 298.15 K (vibrations below 60 cm^-1 counted as 60): 515.4 J/(mol K)
Rotational constants (GHz): 0.552, 0.303, 0.215

30
O=C1OC[C@H](c2cccs2)[C@@H]1Oc1ccccc1 C14H12O3S
C 1.0153 0.7939 -0.0568
C -0.9545 0.6910 1.2987
O 1.5871 3.1052 0.5648
H -1.1617 -3.8408 -2.5962
C 0.9811 -3.3480 -2.5405
C 1.4534 0.2037 -1.3904
H 2.8103 -2.1406 -2.2193
O -0.3884 0.6517 0.0447
H -2.7663 0.6564 4.7026
C -0.3525 1.2921 2.3970
H 1.5209 0.3753 0.8116
C 1.7323 -2.1984 -2.1778
H 0.0146 1.3138 -2.5970
H -0.5527 1.7379 4.4781
C -2.2610 0.6675 3.7481
S -0.7166 -1.5746 -1.8287
C -2.2066 0.0922 1.4066
H 1.4156 -4.2760 -2.8767
C 0.9526 -1.1490 -1.7676
C -1.0167 1.2683 3.6223
C 1.3545 2.2763 -0.2648
H -2.6447 -0.3655 0.5311
C 1.0721 1.3435 -2.3383
H 0.5930 1.8045 2.3010
C -0.3618 -3.1441 -2.4089
H 1.6764 1.3724 -3.2395
H -3.8253 -0.3860 2.7167
O 1.3404 2.5429 -1.5901
C -2.8559 0.0843 2.6317
H 2.5448 0.1500 -1.3625

## C=C[C@H](C)OC/C=C/Oc1ccccc1, C13H16O2

Harmonic vibrations (cm^-1): 9, 31, 36, 65, 78, 96, 167, 201, 226, 249, 261, 284, 336, 339, 346, 420, 425, 484, 505, 546, 580, 609, 626, 697, 703, 768, 819, 835, 838, 861, 907, 908, 941, 966, 979, 981, 992, 1000, 1018, 1024, 1044, 1070, 1098, 1109, 1143, 1153, 1170, 1177, 1189, 1207, 1267, 1283, 1306, 1311, 1328, 1351, 1352, 1357, 1365, 1407, 1411, 1460, 1492, 1493, 1500, 1505, 1530, 1640, 1648, 1691, 1726, 3009, 3021, 3046, 3097, 3128, 3136, 3137, 3150, 3154, 3184, 3185, 3192, 3204, 3210, 3215, 3232
Zero-point energy: 163.3 kcal/mol
Entropy at 298.15 K (vibrations below 60 cm^-1 counted as 60): 515.9 J/(mol K)
Rotational constants (GHz): 1.159, 0.270, 0.237

31
C=C[C@H](C)OC/C=C/Oc1ccccc1 C13H16O2
H 0.0999 -0.0009 1.9619
H -2.4016 -0.9509 0.9553
C 0.1849 -2.5486 1.4385
C -0.5195 -1.9818 2.4161
H 3.2776 0.3390 -4.6296
H 2.9909 -0.8522 -2.4815
C -0.5080 -0.5122 2.7168
H 1.0765 -0.5682 4.1691
C 2.2889 -0.0841 -2.7737
H 0.0049 0.8399 4.2997
H 0.8108 -1.9519 0.7864
H -1.8001 2.0857 0.7983
C 0.0448 -0.2285 4.0980
C 1.5501 1.5856 -4.3349
H -0.5476 -0.7459 4.8517
C -1.7921 1.0431 0.5075
H -1.1455 -2.5873 3.0638
H -3.4716 0.3000 1.6004
H 1.1241 -0.2725 -0.9736
O -0.7285 1.6027 -1.5170
C -1.2209 0.6794 -0.6365
C 0.4857 1.9015 -3.5038
C 2.4531 0.5867 -3.9775
H 1.6712 2.1172 -5.2679
C -2.4301 0.0421 1.4151
C 0.3279 1.2168 -2.3028
O -1.8303 0.0164 2.7038
H 0.1701 -3.6156 1.2700
C 1.2306 0.2300 -1.9239
H -1.1670 -0.3535 -0.9644
H -0.2292 2.6680 -3.7652

## C=C[C@H](C)OC/C=C\Oc1ccccc1, C13H16O2

Harmonic vibrations (cm^-1): 19, 27, 36, 54, 90, 97, 140, 184, 228, 256, 270, 312, 325, 359, 419, 424, 430, 488, 506, 534, 607, 621, 674, 698, 703, 767, 787, 837, 838, 852, 906, 909, 944, 957, 976, 981, 992, 1000, 1016, 1018, 1036, 1049, 1075, 1098, 1112, 1148, 1170, 1177, 1188, 1211, 1252, 1284, 1312, 1316, 1324, 1348, 1354, 1370, 1383, 1412, 1435, 1463, 1491, 1493, 1503, 1507, 1530, 1640, 1648, 1692, 1715, 3009, 3045, 3050, 3107, 3127, 3133, 3140, 3152, 3168, 3187, 3194, 3197, 3204, 3209, 3215, 3234
Zero-point energy: 163.5 kcal/mol
Entropy at 298.15 K (vibrations below 60 cm^-1 counted as 60): 513.6 J/(mol K)
Rotational constants (GHz): 1.327, 0.283, 0.247

31
C=C[C@H](C)OC/C=C\Oc1ccccc1 C13H16O2
H -2.1723 -0.5172 -1.1760
H -1.1427 -0.2129 -3.2422
H 0.5840 2.6035 -0.5272
C -0.3018 1.1143 -1.7759
O -0.2868 0.2267 -0.7289
C -0.9655 -1.9670 -0.1926
H 2.6296 1.0368 2.1746
H -0.1665 3.7349 -4.6029
H 2.2711 -1.2225 3.0564
H 0.6793 4.2965 -2.3415
C 0.2727 3.3154 -2.5406
C -1.2158 -0.7802 -0.7416
C -0.3398 -1.7588 3.9463
C 0.2232 2.3774 -1.5201
H -1.2932 -2.2793 3.8798
H -1.7811 -2.6762 -0.1581
H 0.6599 -3.3304 0.0097
H 1.1103 -1.6278 0.1940
H 0.3858 -2.4244 4.4120
C -0.2034 3.0011 -3.8113
H -1.0814 1.4786 -5.0398
O 0.2310 -2.5797 1.8176
C 0.1329 -1.3668 2.5622
C -0.7207 1.7360 -4.0542
C 1.4579 -0.6658 2.6023
H 0.8572 1.1044 1.6456
H -0.4565 -0.8753 4.5718
C -0.7683 0.7803 -3.0415
C 1.6627 0.5572 2.1176
H -0.6040 -0.7074 2.0893
C 0.3424 -2.3715 0.4152

## O=CNC(=S)NCCO, C4H8N2O2S

Harmonic vibrations (cm^-1): 46, 72, 108, 138, 224, 236, 259, 287, 351, 353, 485, 579, 646, 662, 695, 738, 841, 892, 941, 1032, 1065, 1082, 1109, 1159, 1201, 1234, 1314, 1373, 1393, 1411, 1416, 1431, 1474, 1510, 1561, 1599, 1753, 3035, 3052, 3068, 3115, 3132, 3484, 3621, 3848
Zero-point energy: 84.4 kcal/mol
Entropy at 298.15 K (vibrations below 60 cm^-1 counted as 60): 411.5 J/(mol K)
Rotational constants (GHz): 1.562, 1.063, 0.697

17
O=CNC(=S)NCCO C4H8N2O2S
N 0.1073 -0.4026 -0.3119
C -2.4370 -1.3807 0.4215
H 1.3685 1.9345 0.3070
C 1.9865 1.0367 0.3579
S -0.9673 1.6370 -1.6658
C -0.9634 0.2634 -0.7396
H 2.0864 -0.8913 -0.5709
C 1.4666 0.0017 -0.6229
H -2.9846 0.2371 -0.7012
O 2.0491 0.5249 1.6785
O -1.5907 -2.0964 0.9189
H 1.4866 0.4028 -1.6354
H 1.1582 0.5020 2.0321
N -2.1957 -0.2821 -0.3516
H -0.0652 -1.2323 0.2445
H 3.0047 1.3046 0.0819
H -3.5100 -1.5593 0.5571

## C#C/C=C/S[C@H](C)C=C, C8H10S

Harmonic vibrations (cm^-1): 49, 66, 71, 115, 163, 206, 232, 276, 307, 310, 354, 434, 462, 505, 604, 653, 658, 738, 812, 866, 882, 940, 960, 984, 1016, 1018, 1056, 1109, 1195, 1245, 1256, 1313, 1315, 1329, 1412, 1461, 1501, 1504, 1621, 1685, 2154, 3041, 3069, 3122, 3130, 3143, 3155, 3167, 3173, 3239, 3464
Zero-point energy: 95.1 kcal/mol
Entropy at 298.15 K (vibrations below 60 cm^-1 counted as 60): 434.8 J/(mol K)
Rotational constants (GHz): 2.554, 0.673, 0.552

19
C#C/C=C/S[C@H](C)C=C C8H10S
C -1.2336 2.4181 -2.4783
H 1.4906 0.1232 3.1269
C -0.2993 2.2905 -1.4136
S 1.1684 0.9205 0.4097
C 0.4701 -1.7267 0.4057
H -0.5764 0.2151 -1.1189
C 1.4536 -0.7595 2.4910
H 1.4266 -2.0862 0.0414
C -2.0251 2.5536 -3.3812
C -0.6601 -2.3307 0.0395
H 2.4640 -0.9801 2.1468
H -0.4787 -0.2900 1.6555
C -0.0529 1.1137 -0.8147
H 1.1008 -1.6039 3.0806
H -0.6522 -3.1926 -0.6112
H 0.2237 3.1848 -1.0994
C 0.5234 -0.5380 1.3051
H -1.6216 -1.9774 0.3895
H -2.7213 2.6656 -4.1743